**Calculated conformers (isolated molecules, atoms numbered as in the SMILES, hydrogens last, ±0.004 eV)**

O=C(O)CBCc1ccncc1:

conformer: shape | relative energy (eV)
1: O1-C2-O3-H13 1°; O1-C2-C4-B5 81°; C2-C4-B5-C6 -21°; C4-B5-C6-C7 -96°; B5-C6-C7-C8 86° | 0.000
2: O1-C2-O3-H13 0°; O1-C2-C4-B5 64°; C2-C4-B5-C6 -18°; C4-B5-C6-C7 92°; B5-C6-C7-C8 74° | 0.027
3: O1-C2-O3-H13 1°; O1-C2-C4-B5 -94°; C2-C4-B5-C6 177°; C4-B5-C6-C7 97°; B5-C6-C7-C8 -94° | 0.081
4: O1-C2-O3-H13 -1°; O1-C2-C4-B5 102°; C2-C4-B5-C6 -164°; C4-B5-C6-C7 161°; B5-C6-C7-C8 70° | 0.104

CN(CF)C(=O)CC=O:

1: C1-N2-C3-F4 80°; C1-N2-C5-O6 7°; N2-C5-C7-C8 179°; C5-C7-C8-O9 131° | 0.000
2: C1-N2-C3-F4 88°; C1-N2-C5-O6 4°; N2-C5-C7-C8 -82°; C5-C7-C8-O9 21° | 0.002
3: C1-N2-C3-F4 73°; C1-N2-C5-O6 4°; N2-C5-C7-C8 79°; C5-C7-C8-O9 -127° | 0.012
4: C1-N2-C3-F4 69°; C1-N2-C5-O6 -167°; N2-C5-C7-C8 -80°; C5-C7-C8-O9 119° | 0.046

FC(F)(F)[C@@H]1CC[C@@H]2[C@@H](/C=C\c3cccnc3)O[C@@]23CO[C@@H]13:

1: F1-C2-C5-C6 178°; C8-C9-C10-C11 -161°; C10-C11-C12-C13 -35° | 0.000
2: F1-C2-C5-C6 -166°; C8-C9-C10-C11 -164°; C10-C11-C12-C13 -33° | 0.022
3: F1-C2-C5-C6 58°; C8-C9-C10-C11 -154°; C10-C11-C12-C13 141° | 0.028
4: F1-C2-C5-C6 178°; C8-C9-C10-C11 -60°; C10-C11-C12-C13 118° | 0.064

FC(F)(F)[C@@H]1CC[C@@H]2[C@H](/C=C/c3cccnc3)O[C@@]23CO[C@@H]13:

1: F1-C2-C5-C6 -63°; C8-C9-C10-C11 -107°; C10-C11-C12-C13 0° | 0.000
2: F1-C2-C5-C6 -62°; C8-C9-C10-C11 -104°; C10-C11-C12-C13 16° | 0.000
3: F1-C2-C5-C6 -62°; C8-C9-C10-C11 -106°; C10-C11-C12-C13 162° | 0.002
4: F1-C2-C5-C6 177°; C8-C9-C10-C11 122°; C10-C11-C12-C13 -3° | 0.024
5: F1-C2-C5-C6 176°; C8-C9-C10-C11 117°; C10-C11-C12-C13 -12° | 0.027